Conformers, calculated (isolated molecules, atoms numbered as in the SMILES, hydrogens last, ±0.004 eV):

**CCC[C@H](C)N[N+](=O)[O-]**

conformer	shape	ΔE (eV)
1	C1-C2-C3-C4 178°; C2-C3-C4-C5 -173°; C3-C4-N6-N7 -172°; C4-N6-N7-O8 29°	0.000
2	C1-C2-C3-C4 -176°; C2-C3-C4-C5 -67°; C3-C4-N6-N7 -64°; C4-N6-N7-O8 -29°	0.009
3	C1-C2-C3-C4 60°; C2-C3-C4-C5 -177°; C3-C4-N6-N7 -172°; C4-N6-N7-O8 29°	0.009
4	C1-C2-C3-C4 -173°; C2-C3-C4-C5 -61°; C3-C4-N6-N7 -172°; C4-N6-N7-O8 -154°	0.014
5	C1-C2-C3-C4 178°; C2-C3-C4-C5 -178°; C3-C4-N6-N7 -83°; C4-N6-N7-O8 153°	0.026

**CCC[C@H](C)O[N+](=O)[O-]**

conformer	shape	ΔE (eV)
1	C1-C2-C3-C4 177°; C2-C3-C4-C5 -176°; C3-C4-O6-N7 -160°; C4-O6-N7-O8 -177°	0.000
2	C1-C2-C3-C4 58°; C2-C3-C4-C5 179°; C3-C4-O6-N7 -159°; C4-O6-N7-O8 4°	0.014
3	C1-C2-C3-C4 -177°; C2-C3-C4-C5 -69°; C3-C4-O6-N7 -78°; C4-O6-N7-O8 176°	0.021
4	C1-C2-C3-C4 -175°; C2-C3-C4-C5 -67°; C3-C4-O6-N7 -160°; C4-O6-N7-O8 -176°	0.024
5	C1-C2-C3-C4 -59°; C2-C3-C4-C5 -61°; C3-C4-O6-N7 -160°; C4-O6-N7-O8 4°	0.038

**CCCC[C@H](C)Br**

conformer	shape	ΔE (eV)
1	C1-C2-C3-C4 -178°; C2-C3-C4-C5 179°; C3-C4-C5-C6 -173°	0.000
2	C1-C2-C3-C4 175°; C2-C3-C4-C5 59°; C3-C4-C5-C6 -179°	0.005
3	C1-C2-C3-C4 58°; C2-C3-C4-C5 55°; C3-C4-C5-C6 -179°	0.021
4	C1-C2-C3-C4 -180°; C2-C3-C4-C5 -175°; C3-C4-C5-C6 -65°	0.022
5	C1-C2-C3-C4 66°; C2-C3-C4-C5 175°; C3-C4-C5-C6 -173°	0.024

**CCCC[C@H](C)C(=O)O**

conformer	shape	ΔE (eV)
1	C1-C2-C3-C4 -179°; C2-C3-C4-C5 179°; C3-C4-C5-C6 -174°; C4-C5-C7-O8 34°; C5-C7-O9-H23 -177°	0.000
2	C1-C2-C3-C4 179°; C2-C3-C4-C5 177°; C3-C4-C5-C6 64°; C4-C5-C7-O8 116°; C5-C7-O9-H23 179°	0.023
3	C1-C2-C3-C4 175°; C2-C3-C4-C5 63°; C3-C4-C5-C6 -178°; C4-C5-C7-O8 43°; C5-C7-O9-H23 -177°	0.025
4	C1-C2-C3-C4 -63°; C2-C3-C4-C5 -177°; C3-C4-C5-C6 -174°; C4-C5-C7-O8 34°; C5-C7-O9-H23 -177°	0.026
5	C1-C2-C3-C4 58°; C2-C3-C4-C5 58°; C3-C4-C5-C6 -179°; C4-C5-C7-O8 42°; C5-C7-O9-H23 -177°	0.038

**CCCC[C@H](C)C(C)C**

conformer	shape	ΔE (eV)
1	C1-C2-C3-C4 -179°; C2-C3-C4-C5 172°; C3-C4-C5-C6 -176°; C4-C5-C7-C8 60°	0.000
2	C1-C2-C3-C4 -180°; C2-C3-C4-C5 -175°; C3-C4-C5-C6 -66°; C4-C5-C7-C8 -168°	0.005
3	C1-C2-C3-C4 175°; C2-C3-C4-C5 58°; C3-C4-C5-C6 -179°; C4-C5-C7-C8 -174°	0.009
4	C1-C2-C3-C4 -179°; C2-C3-C4-C5 -174°; C3-C4-C5-C6 68°; C4-C5-C7-C8 -53°	0.011
5	C1-C2-C3-C4 -174°; C2-C3-C4-C5 -59°; C3-C4-C5-C6 -60°; C4-C5-C7-C8 68°	0.023